## Reaction thermochemistry (calculated, isolated molecules, 298.15 K, from a machine-learned potential, ±0.03 eV)

reaction	type	ΔH (eV)
C#CCC=CC(C)(C)C + hydrogen bromide, Br → C#CCCC(Br)C(C)(C)C	addition of hydrogen bromide to the C=C bond	-0.757
COC(=O)CC(=O)OCC#N + water, O → methanol, CO + N#CCOC(=O)CC(=O)O	hydrolysis of the C(=O)-O bond	0.231
O=Cc1ccc(B(O)O)nn1 + methylamine, CN → CN=Cc1ccc(B(O)O)nn1 + water, O	imine formation with methylamine	-0.212
CS(=O)(=O)CC(Br)S(C)(=O)=O + ammonia, N → CS(=O)(=O)CC(N)S(C)(=O)=O + hydrogen bromide, Br	exchange of bromine for amino	-0.140
CC(=O)Nc1cc2ccc(Cl)cc2o1 + nitric acid, O[N+](=O)[O-] → CC(=O)Nc1oc2cc(Cl)ccc2c1[N+](=O)[O-] + water, O	nitration of the aromatic ring with nitric acid	-1.229
COP(=O)(CC=CCN)OC + hydrogen chloride, Cl → COP(=O)(CC(Cl)CCN)OC	addition of hydrogen chloride to the C=C bond	-0.616
N#Cc1cc(C(N)=O)n[nH]1 + methane, C → hydrogen cyanide, C#N + Cc1cc(C(N)=O)n[nH]1	exchange of groups with methane	0.165
C=C(C=CF)B(O)O + 1,3-butadiene, C=CC=C → C=C(B(O)O)C1CC=CCC1F	Diels-Alder reaction with 1,3-butadiene	-1.726
NC(=O)n1cnc(Cl)n1 + nitric acid, O[N+](=O)[O-] → NC(=O)n1nc(Cl)nc1[N+](=O)[O-] + water, O	nitration of the aromatic ring with nitric acid	-0.569
NCN=CCBr + ammonia, N → NCC=NCN + hydrogen bromide, Br	exchange of bromine for amino	0.214
CC(=O)NC1CC(=O)NC1=O + methane, C → ethane, CC + O=CNC1CC(=O)NC1=O	exchange of groups with methane	0.406
CSC(CCN)C(=O)NCCl + hydrogen peroxide, OO → CS(=O)C(CCN)C(=O)NCCl + water, O	oxidation of the sulfur atom with hydrogen peroxide	-2.352